Conformers of NCNC(=O)NOC(F)(F)F (computed, isolated molecules, atoms numbered as in the SMILES, hydrogens last, from a machine-learned potential, ±0.4 kJ/mol)

conformer: shape, ΔE (kJ/mol)
- 1: H12-N1-C2-N3 -62°; N1-C2-N3-C4 69°; C2-N3-C4-O5 2°; N3-C4-N6-O7 25°; C4-N6-O7-C8 -127°, 0.00
- 2: H12-N1-C2-N3 165°; N1-C2-N3-C4 74°; C2-N3-C4-O5 8°; N3-C4-N6-O7 27°; C4-N6-O7-C8 -126°, 5.07
- 3: H12-N1-C2-N3 172°; N1-C2-N3-C4 -70°; C2-N3-C4-O5 -166°; N3-C4-N6-O7 163°; C4-N6-O7-C8 115°; hydrogen bond N6-H···N1 2.10 Å, 14.22
- 4: H12-N1-C2-N3 64°; N1-C2-N3-C4 -73°; C2-N3-C4-O5 8°; N3-C4-N6-O7 -165°; C4-N6-O7-C8 -116°, 17.64